Calculated enthalpies of isomers (isolated molecules, 298.15 K)

C18H20N2OS (±1.3 kJ/mol)

| isomer | relative enthalpy (kJ/mol) |
| --- | --- |
| O=C(Nc1ccccc1)Nc1cscc1C[C@H]1CC[C@H]2C[C@H]21 | 0 |
| O=C(Nc1ccccc1)Nc1cscc1C[C@H]1CC[C@@H]2C[C@H]12 | 9 |

C10H13F (±0.9 kJ/mol)

| isomer | relative enthalpy (kJ/mol) |
| --- | --- |
| C=C(C)/C=C/C=C/C=C/CF | 0 |
| C=C(C)/C=C/C=C\C=C\CF | 6 |
| C=C(C)/C=C/C=C/C=C\CF | 7 |
| C=C(C)/C=C/C=C\C=C/CF | 14 |

C10H10F2O (±1 kJ/mol)

| isomer | relative enthalpy (kJ/mol) |
| --- | --- |
| FC(F)/C=C/COc1ccccc1 | 0 |
| FC(F)/C=C\COc1ccccc1 | 11 |

C8H9NO2 (±2 kJ/mol)

| isomer | relative enthalpy (kJ/mol) |
| --- | --- |
| CC(=O)OCc1ccncc1 | 0 |
| C=C(/C=C/CC#N)C(=O)OC | 119 |
| C#CC[C@H](CC#N)OC(C)=O | 160 |
| CC#C[C@H](CC#N)OC(C)=O | 162 |
| NCC(=C=O)Cc1ccco1 | 175 |
| C=C(CO/C=C\C#N)C(C)=O | 179 |
| C=C[C@H](OC=N)c1ccco1 | 188 |
| C=C(C#N)CO/C=C\[C@H]1CO1 | 317 |

C10H7N3O3S2 (±3 kJ/mol)

| isomer | relative enthalpy (kJ/mol) |
| --- | --- |
| O=S(=O)(Nc1cnco1)c1cccc2ncsc12 | 0 |
| O=S(=O)(Nc1cnoc1)c1ccc2scnc2c1 | 110 |

C3H5F3OSi (±0.8 kJ/mol)

| isomer | relative enthalpy (kJ/mol) |
| --- | --- |
| FC(F)(F)O/C=C/[SiH3] | 0 |
| FC(F)(F)O/C=C\[SiH3] | 4 |